## Bond dissociation enthalpy by substituent, calculated (isolated molecules, 298.15 K, from a machine-learned potential, ±0.5 kcal/mol)

{"substituent": "vinyl", "molecule": "C=CCC(=O)Cc1cccs1", "product": "C=C[CH]C(=O)Cc1cccs1 + [H]", "bond_dissociation_enthalpy_kcal_per_mol": 80.7}
{"substituent": "4-aminophenyl", "molecule": "Nc1ccc(CC(=O)Cc2cccs2)cc1", "product": "Nc1ccc([CH]C(=O)Cc2cccs2)cc1 + [H]", "bond_dissociation_enthalpy_kcal_per_mol": 81.9}
{"substituent": "bromo", "molecule": "O=C(CBr)Cc1cccs1", "product": "O=C([CH]Br)Cc1cccs1 + [H]", "bond_dissociation_enthalpy_kcal_per_mol": 92.4}
{"substituent": "carboxy", "molecule": "O=C(O)CC(=O)Cc1cccs1", "product": "O=C(O)[CH]C(=O)Cc1cccs1 + [H]", "bond_dissociation_enthalpy_kcal_per_mol": 92.5}
{"substituent": "methoxymethyl", "molecule": "COCCC(=O)Cc1cccs1", "product": "COC[CH]C(=O)Cc1cccs1 + [H]", "bond_dissociation_enthalpy_kcal_per_mol": 92.8}
{"substituent": "trimethylsilyl", "molecule": "C[Si](C)(C)CC(=O)Cc1cccs1", "product": "C[Si](C)(C)[CH]C(=O)Cc1cccs1 + [H]", "bond_dissociation_enthalpy_kcal_per_mol": 94.8}
{"substituent": "H", "molecule": "CC(=O)Cc1cccs1", "product": "[CH2]C(=O)Cc1cccs1 + [H]", "bond_dissociation_enthalpy_kcal_per_mol": 96.1}